Calculated positions (Å) and forces (eV/Å, ±0.009), a distorted molecule. Atoms in the order of the SMILES, hydrogens last

## Nc1ccc(CC(=S)OCS)cc1

Energy above the relaxed shape: 4.28 eV

atom x y z Fx Fy Fz
N1 1.84 -3.12 -1.99 4.78 2.82 -2.22
C2 1.36 -2.20 -1.07 -6.64 -0.30 0.40
C3 -0.07 -2.36 -0.86 -2.12 -1.86 2.80
C4 -0.84 -1.82 0.31 10.16 2.40 -4.09
C5 -0.10 -0.77 0.92 0.78 1.55 -1.09
C6 -0.83 0.13 1.88 -1.14 0.51 -0.73
C7 -1.52 1.36 1.21 5.25 0.17 -0.10
S8 -2.95 1.50 0.55 -0.63 0.32 0.01
O9 -0.32 2.30 1.02 -2.98 -0.88 1.05
C10 -0.64 3.51 0.44 -5.34 -2.23 -3.23
S11 -0.53 3.40 -1.45 4.86 2.63 1.44
C12 1.25 -0.27 0.51 -4.55 -7.61 -3.06
C13 1.92 -1.11 -0.46 -0.12 1.40 1.81
H14 2.65 -2.45 -2.45 -2.02 -2.92 0.69
H15 1.22 -3.41 -2.75 0.12 0.56 0.89
H16 -0.65 -3.24 -1.31 1.31 1.33 0.06
H17 -1.78 -1.96 0.49 -5.54 -1.19 1.03
H18 -1.69 -0.39 2.24 -0.44 -0.71 0.86
H19 -0.13 0.37 2.65 -0.09 0.74 0.63
H20 -0.03 4.26 0.62 3.18 2.96 1.49
H21 -1.75 3.90 0.58 2.17 -1.13 0.26
H22 -1.58 2.84 -1.61 -4.80 -2.53 -0.68
H23 1.59 0.43 1.12 2.21 3.39 2.05
H24 2.94 -0.96 -0.65 1.61 0.61 -0.26